Calculated bonds broken and formed (gas phase, 298.15 K, bond dissociation enthalpies in kJ/mol, ±2 kJ/mol):

CC#CCC(=O)C(C)=O + F → CC#CCC(=O)F + CC=O; broken C-C in CC#CCC(=O)C(C)=O 308.5, F-H in F 570.3; formed C-F in CC#CCC(=O)F 502.8, C-H in CC=O 372.9; ΔH 878.8 - 875.7 = 3.1 kJ/mol